**Geometry (calculated, isolated molecules, Å, at the energy minimum)**

28
C10H11N3O4
H 0.5056 0.6872 -1.3468
H 5.0391 -1.8263 2.4574
C -1.8993 0.8558 -1.9270
H -3.6518 1.2999 -3.0933
N -0.0178 0.3315 -0.5663
H -1.2088 1.1665 -2.7003
H 6.2581 -1.4238 1.2162
C -1.4040 0.3797 -0.7059
H 5.6634 -0.1887 2.3441
O -6.3120 0.2637 -0.4809
C 0.7098 -0.0176 0.5575
C -4.1280 0.5312 -1.1544
H -1.9187 -0.3888 1.2310
C 2.9414 -0.4117 1.3916
C -3.2594 0.9342 -2.1580
H -4.3679 -0.2493 0.8162
C -2.2966 -0.0255 0.2916
O 0.2179 -0.3485 1.6189
H 3.0501 0.3093 2.2052
H 2.5591 -1.3303 1.8457
O 4.4876 -0.6000 -0.4002
C -3.6619 0.0546 0.0596
C 5.3891 -1.0672 1.7591
O -5.9457 1.0296 -2.4737
N 2.0602 0.0720 0.3662
H 2.4555 0.0397 -0.5617
C 4.3031 -0.6910 0.7942
N -5.5683 0.6138 -1.3863
SMILES: CC(=O)CNC(=O)Nc1ccc([N+](=O)[O-])cc1